Reaction thermochemistry (computed, isolated molecules, 298.15 K, machine-learned potential, ±2 kJ/mol)

reaction	reaction enthalpy (kJ/mol)
CS(=O)c1nc[nH]n1 + O → CSc1nc[nH]n1 + OO	187
CSc1n[nH]c([N+](=O)[O-])n1 + O → CSc1nc[nH]n1 + O[N+](=O)[O-]	92
CSc1n[nH]c(Cl)n1 + Cl → CSc1nc[nH]n1 + ClCl	110
ClCSc1nc[nH]n1 + Cl → CSc1nc[nH]n1 + ClCl	108